Electron affinities of radicals (calculated, isolated molecules, 298.15 K, ±0.5 kcal/mol)

radical: anion | electron affinity (kcal/mol)
CC(=O)C[CH]S(=O)(=O)O: CC(=O)C[CH-]S(=O)(=O)O | 52.9
CC(=O)CCS([O])(=O)=O: CC(=O)CCS(=O)(=O)[O-] | 108.8
CC(C)(C[NH])[N+](=O)[O-]: CC(C)(C[NH-])[N+](=O)[O-] | 37.0
O=C[C]1CC(=O)OC1=O: O=C[C-]1CC(=O)OC1=O | 82.3
O=CC1[CH]C(=O)OC1=O: O=CC1[CH-]C(=O)OC1=O | 67.0
CN(C)C1=C[N]N=N1: CN(C)c1c[n-]nn1 | 57.4
C=C[C](N)C(=O)NCF: C=C[C-](N)C(=O)NCF | 38.8
C=CC([NH])C(=O)NCF: C=CC([NH-])C(=O)NCF | 43.5
C=CC(N)C(=O)[N]CF: C=CC(N)C(=O)[N-]CF | 76.5
COC(=O)[C](C)CC#N: COC(=O)[C-](C)CC#N | 46.3
COC(=O)C(C)[CH]C#N: COC(=O)C(C)[CH-]C#N | 39.5
CCC[N]C(=O)NCO: CCC[N-]C(=O)NCO | 63.2
CCCNC(=O)[N]CO: CCCNC(=O)[N-]CO | 63.1
CCCNC(=O)NC[O]: CCCNC(=O)NC[O-] | 66.8
[C]#CC(C)CCN(C)C: [C-]#CC(C)CCN(C)C | 68.9